# Proton affinities (computed, isolated molecules, 298.15 K, machine-learned potential, ±0.4 kcal/mol)

## FC(F)CC=CS

ion formed	atom	proton affinity (kcal/mol)
FC(F)CC=C[SH2+]	S	185.4

## COC(=O)C(CO)CO

ion formed	atom	proton affinity (kcal/mol)
COC(=O)C(CO)C[OH2+]	O	209.1
COC(=[OH+])C(CO)CO	O	208.2

## N#Cn1nnc(Cl)n1

ion formed	atom	proton affinity (kcal/mol)
N#Cn1n[nH+]c(Cl)n1	N	180.1
[NH+]#Cn1nnc(Cl)n1	N	170.2
N#Cn1nnc(Cl)[nH+]1	N	166.6
N#Cn1nc(Cl)n[nH+]1	N	165.4

## N#CCCCOC=O

ion formed	atom	proton affinity (kcal/mol)
N#CCCCOC=[OH+]	O	191.4
[NH+]#CCCCOC=O	N	188.9
N#CCCC[OH+]C=O	O	177.6

## CC(=O)OC=CO

ion formed	atom	proton affinity (kcal/mol)
CC(=[OH+])OC=CO	O	197.6

## O=NC(O)C[SiH3]

ion formed	atom	proton affinity (kcal/mol)
O=NC([OH2+])C[SiH3]	O	180.1